Deprotonation enthalpies, calculated (gas phase, 298.15 K, from a machine-learned potential, ±1.9 kJ/mol):

CP(C)C1CCC1S

ion formed       atom  deprotonation enthalpy (kJ/mol)
CP(C)C1CCC1[S-]  S     1456.6

O=C(O)CC#CCS

ion formed        atom  deprotonation enthalpy (kJ/mol)
O=C(O)CC#CC[S-]   S     1402.0
O=C([O-])CC#CCS   O     1403.1
O=C(O)[CH-]C#CCS  C     1445.6

CC(C)CN=CCCN

ion formed        atom  deprotonation enthalpy (kJ/mol)
CC(C)CN=CCC[NH-]  N     1640.3